**Computed isomers (gas phase, 298.15 K)**

C11H10FNO2 (±0.7 kcal/mol):

| isomer | enthalpy above the lowest of these (kcal/mol) |
| --- | --- |
| O=[N+]([O-])c1ccc(/C=C/[C@H]2C[C@H]2F)cc1 | 106.8 |
| C=CCC(=O)O/N=C/c1ccc(F)cc1 | 59.9 |
| CC#C[C@H](Nc1ccc(F)cc1)C(=O)O | 44.9 |
| COC(=O)[C@H](C#N)Cc1ccc(F)cc1 | 16.6 |
| N#CCC[C@H](C(=O)O)c1ccc(F)cc1 | 2.6 |
| N#Cc1ccc(C[C@H](F)CC(=O)O)cc1 | 0.0 |

C8H12O2 (±0.2 kcal/mol):

| isomer | enthalpy above the lowest of these (kcal/mol) |
| --- | --- |
| C/C=C\[C@H]1C[C@@H]1OC(C)=O | 1.0 |
| C/C=C\[C@H]1C[C@H]1OC(C)=O | 0.7 |
| C/C=C/[C@H]1C[C@@H]1OC(C)=O | 0.1 |
| C/C=C/[C@H]1C[C@H]1OC(C)=O | 0.0 |